**Geometry of CC(C)(Cc1ccccc1)S(C)(=O)=O, C11H16O2S (computed, gas phase, Å, at the energy minimum)**

Rotational constants (GHz): 1.162, 0.448, 0.402

30
CC(C)(Cc1ccccc1)S(C)(=O)=O
C -2.63 0.24 -1.84
H -0.76 1.58 1.49
H 2.85 1.50 1.93
H 1.94 -2.34 -1.13
H 0.44 -1.38 -1.20
H 1.32 2.27 2.38
H 0.98 2.67 -0.07
C -2.49 -1.90 -0.76
C 1.79 1.33 2.12
S 1.90 -0.84 0.60
H 0.82 1.33 -1.21
C 1.34 1.67 -0.31
H -1.28 -1.97 1.01
C -1.81 0.79 -0.86
H -1.57 1.84 -0.89
H -3.62 -1.53 -2.55
H -3.02 0.87 -2.63
C -1.67 -1.35 0.22
C 1.52 -1.34 -1.05
H 2.41 1.74 -0.52
O 3.32 -0.61 0.63
O 1.32 -1.79 1.51
H -0.46 -0.03 2.13
C -0.40 0.58 1.23
H 2.01 -0.67 -1.75
C -2.98 -1.11 -1.79
C 1.09 0.76 0.89
H 1.70 0.65 2.97
H -2.76 -2.94 -0.70
C -1.30 -0.00 0.17